## Interaction energies (calculated, gas phase, molecules kept rigid in the shapes that they have in contact, zero with the same shapes far apart, machine-learned potential, ±0.4 kJ/mol)

### C[C@@H](O)CO and aniline (Nc1ccccc1), H···N

distance (Å): energy (kJ/mol)
1.60: -16
1.80: -34
2.00: -39
2.20: -36
2.40: -32
2.70: -24
3.00: -17
3.50: -9
4.00: -5
5.00: -1
6.00: 0
8.00: 0

### ethylene (C=C) and carbon dioxide (O=C=O), C···C

2.95: -2
3.15: -6
3.35: -7
3.55: -7
3.75: -6
4.05: -4
4.35: -3
4.85: -2
5.35: -1
6.35: 0
7.35: 0
9.35: 0

### [SiH3][C@@H]1CO1 and acetaldehyde (CC=O), Si···O

2.82: -9
3.02: -14
3.22: -15
3.42: -14
3.62: -13
3.92: -10
4.22: -8
4.72: -5
5.22: -3
6.22: -2
7.22: -1
9.22: 0

### CC[C@@](C)(N)O and dimethyl sulfide (CSC), H···S

2.01: -12
2.21: -25
2.41: -28
2.61: -27
2.81: -23
3.11: -17
3.41: -13
3.91: -7
4.41: -4
5.41: -2
6.41: -1
8.41: 0

### methanethiol (CS) and dimethyl sulfide (CSC), S···S

3.44: -8
3.64: -15
3.84: -16
4.04: -15
4.24: -13
4.54: -10
4.84: -8
5.34: -4
5.84: -3
6.84: -1
7.84: 0
9.84: 0

### OCCC[SiH3] and trimethylamine (CN(C)C), H···N

1.47: -12
1.67: -33
1.87: -38
2.07: -35
2.27: -31
2.57: -23
2.87: -17
3.37: -10
3.87: -6
4.87: -2
5.87: -1
7.87: 0